Bond lengths and angles (calculated, isolated molecules, atoms numbered as in the SMILES, hydrogens last):

C#CCC(=O)N(C)Cc1ccncc1:

bond: length (Å)
- C1#C2: 1.205
- C2-C3: 1.461
- C3-C4: 1.528
- C4=O5: 1.220
- C4-N6: 1.361
- N6-C7: 1.450
- N6-C8: 1.451
- C8-C9: 1.509
- C9:C10: 1.392
- C10:C11: 1.388
- C11:N12: 1.337
- N12:C13: 1.334
- C13:C14: 1.391
- C14:C9: 1.389
- C1-H15: 1.062
- C3-H16: 1.091
- C3-H17: 1.087
- C7-H18: 1.092
- C7-H19: 1.090
- C7-H20: 1.083
- C8-H21: 1.091
- C8-H22: 1.088
- C10-H23: 1.081
- C11-H24: 1.082
- C13-H25: 1.082
- C14-H26: 1.082

angle: value (degrees)
- C1-C2-C3: 178.2
- C2-C3-C4: 111.8
- C3-C4-O5: 119.9
- C3-C4-N6: 117.5
- O5-C4-N6: 122.6
- C4-N6-C7: 125.4
- C4-N6-C8: 118.1
- C7-N6-C8: 115.6
- N6-C8-C9: 112.8
- C8-C9-C10: 121.2
- C8-C9-C14: 121.2
- C10-C9-C14: 117.5
- C9-C10-C11: 118.9
- C10-C11-N12: 124.0

C#CCCC(=O)N(C)CC#C:

bond: length (Å)
- C1#C2: 1.206
- C2-C3: 1.461
- C3-C4: 1.525
- C4-C5: 1.517
- C5=O6: 1.220
- C5-N7: 1.367
- N7-C8: 1.449
- N7-C9: 1.453
- C9-C10: 1.467
- C10#C11: 1.205
- C1-H12: 1.061
- C3-H13: 1.089
- C3-H14: 1.089
- C4-H15: 1.091
- C4-H16: 1.091
- C8-H17: 1.092
- C8-H18: 1.084
- C8-H19: 1.089
- C9-H20: 1.091
- C9-H21: 1.087
- C11-H22: 1.062

angle: value (degrees)
- C1-C2-C3: 178.6
- C2-C3-C4: 111.1
- C3-C4-C5: 110.8
- C4-C5-O6: 121.2
- C4-C5-N7: 116.7
- O6-C5-N7: 122.0
- C5-N7-C8: 123.9
- C5-N7-C9: 117.8
- C8-N7-C9: 116.1
- N7-C9-C10: 112.1
- C9-C10-C11: 178.3

C#CCCC(=O)N(C)CC(C)(C)C:

bond: length (Å)
- C1#C2: 1.206
- C2-C3: 1.461
- C3-C4: 1.525
- C4-C5: 1.518
- C5=O6: 1.222
- C5-N7: 1.364
- N7-C8: 1.453
- N7-C9: 1.458
- C9-C10: 1.535
- C10-C11: 1.527
- C10-C12: 1.526
- C10-C13: 1.526
- C1-H14: 1.061
- C3-H15: 1.089
- C3-H16: 1.089
- C4-H17: 1.092
- C4-H18: 1.092
- C8-H19: 1.085
- C8-H20: 1.093
- C8-H21: 1.086
- C9-H22: 1.089
- C9-H23: 1.093
- C11-H24: 1.092
- C11-H25: 1.090
- C11-H26: 1.091
- C12-H27: 1.091
- C12-H28: 1.089
- C12-H29: 1.090
- C13-H30: 1.090
- C13-H31: 1.092
- C13-H32: 1.091

angle: value (degrees)
- C1-C2-C3: 178.6
- C2-C3-C4: 111.3
- C3-C4-C5: 110.9
- C4-C5-O6: 121.0
- C4-C5-N7: 116.8
- O6-C5-N7: 122.2
- C5-N7-C8: 121.9
- C5-N7-C9: 118.1
- C8-N7-C9: 117.6
- N7-C9-C10: 115.2
- C9-C10-C11: 106.9
- C9-C10-C12: 110.5
- C9-C10-C13: 111.1
- C11-C10-C12: 109.6

C#CCCC(=O)N(C)CCN:

bond: length (Å)
- C1#C2: 1.206
- C2-C3: 1.461
- C3-C4: 1.525
- C4-C5: 1.516
- C5=O6: 1.224
- C5-N7: 1.364
- N7-C8: 1.449
- N7-C9: 1.452
- C9-C10: 1.525
- C10-N11: 1.458
- C1-H12: 1.061
- C3-H13: 1.089
- C3-H14: 1.089
- C4-H15: 1.091
- C4-H16: 1.091
- C8-H17: 1.093
- C8-H18: 1.088
- C8-H19: 1.085
- C9-H20: 1.086
- C9-H21: 1.091
- C10-H22: 1.096
- C10-H23: 1.092
- N11-H24: 1.010
- N11-H25: 1.013

angle: value (degrees)
- C1-C2-C3: 178.3
- C2-C3-C4: 111.3
- C3-C4-C5: 111.0
- C4-C5-O6: 121.0
- C4-C5-N7: 116.6
- O6-C5-N7: 122.4
- C5-N7-C8: 121.9
- C5-N7-C9: 117.5
- C8-N7-C9: 116.1
- N7-C9-C10: 112.7
- C9-C10-N11: 110.0

C#CCCC(=O)N(C)CCOC:

bond: length (Å)
- C1#C2: 1.206
- C2-C3: 1.462
- C3-C4: 1.525
- C4-C5: 1.517
- C5=O6: 1.222
- C5-N7: 1.365
- N7-C8: 1.451
- N7-C9: 1.447
- C9-C10: 1.516
- C10-O11: 1.407
- O11-C12: 1.410
- C1-H13: 1.061
- C3-H14: 1.089
- C3-H15: 1.089
- C4-H16: 1.092
- C4-H17: 1.090
- C8-H18: 1.085
- C8-H19: 1.092
- C8-H20: 1.088
- C9-H21: 1.086
- C9-H22: 1.092
- C10-H23: 1.097
- C10-H24: 1.097
- C12-H25: 1.094
- C12-H26: 1.086
- C12-H27: 1.094

angle: value (degrees)
- C1-C2-C3: 178.5
- C2-C3-C4: 111.2
- C3-C4-C5: 110.6
- C4-C5-O6: 121.3
- C4-C5-N7: 117.7
- O6-C5-N7: 121.0
- C5-N7-C8: 116.8
- C5-N7-C9: 123.8
- C8-N7-C9: 117.1
- N7-C9-C10: 113.2
- C9-C10-O11: 108.4
- C10-O11-C12: 111.9

C#CCCC(=O)N(C)CF:

bond: length (Å)
- C1#C2: 1.205
- C2-C3: 1.461
- C3-C4: 1.525
- C4-C5: 1.516
- C5=O6: 1.215
- C5-N7: 1.380
- N7-C8: 1.457
- N7-C9: 1.410
- C9-F10: 1.397
- C1-H11: 1.061
- C3-H12: 1.089
- C3-H13: 1.089
- C4-H14: 1.091
- C4-H15: 1.091
- C8-H16: 1.087
- C8-H17: 1.084
- C8-H18: 1.090
- C9-H19: 1.084
- C9-H20: 1.087

angle: value (degrees)
- C1-C2-C3: 178.4
- C2-C3-C4: 111.1
- C3-C4-C5: 110.7
- C4-C5-O6: 121.8
- C4-C5-N7: 117.4
- O6-C5-N7: 120.8
- C5-N7-C8: 117.1
- C5-N7-C9: 122.0
- C8-N7-C9: 117.8
- N7-C9-F10: 111.6